Calculated enthalpies of homolysis (gas phase, 298.15 K, machine-learned potential, ±0.6 kcal/mol)

CSc1cccc(C(=O)NCBr)c1

| bond | radicals formed | enthalpy of homolysis (kcal/mol) |
| --- | --- | --- |
| C-Br | [CH2]NC(=O)c1cccc(SC)c1 + [Br] | 63.8 |
| C-S | [CH3] + O=C(NCBr)c1cccc([S])c1 | 68.5 |
| C-S | C[S] + O=C(NCBr)c1c[c]ccc1 | 87.1 |
| C-N | CSc1cccc(C([NH])=O)c1 + [CH2]Br | 94.3 |
| C-H | [CH2]Sc1cccc(C(=O)NCBr)c1 + [H] | 94.8 |
| C-H | CSc1cccc(C(=O)N[CH]Br)c1 + [H] | 95.4 |
| C-N | CSc1cccc([C]=O)c1 + [NH]CBr | 96.0 |
| C-C | CSc1c[c]ccc1 + O=[C]NCBr | 102.8 |
| N-H | CSc1cccc(C(=O)[N]CBr)c1 + [H] | 107.0 |
| C-H | CSc1cc[c]c(C(=O)NCBr)c1 + [H] | 111.3 |
| C-H | CSc1[c]c(C(=O)NCBr)ccc1 + [H] | 111.8 |
| C-H | CSc1c[c]cc(C(=O)NCBr)c1 + [H] | 113.0 |
| C-H | CSc1[c]ccc(C(=O)NCBr)c1 + [H] | 113.1 |

CSc1cccc(C(=O)NCC#N)c1

| bond | radicals formed | enthalpy of homolysis (kcal/mol) |
| --- | --- | --- |
| C-S | [CH3] + N#CCNC(=O)c1cccc([S])c1 | 68.5 |
| C-N | CSc1cccc(C([NH])=O)c1 + [CH2]C#N | 83.7 |
| C-H | CSc1cccc(C(=O)N[CH]C#N)c1 + [H] | 84.2 |
| C-S | C[S] + N#CCNC(=O)c1c[c]ccc1 | 87.2 |
| C-H | [CH2]Sc1cccc(C(=O)NCC#N)c1 + [H] | 94.9 |
| C-N | CSc1cccc([C]=O)c1 + N#CC[NH] | 96.2 |
| C-C | CSc1c[c]ccc1 + N#CCN[C]=O | 102.8 |
| N-H | CSc1cccc(C(=O)[N]CC#N)c1 + [H] | 107.0 |
| C-C | [CH2]NC(=O)c1cccc(SC)c1 + [C]#N | 109.6 |
| C-H | CSc1cc[c]c(C(=O)NCC#N)c1 + [H] | 111.6 |
| C-H | CSc1[c]c(C(=O)NCC#N)ccc1 + [H] | 112.0 |
| C-H | CSc1c[c]cc(C(=O)NCC#N)c1 + [H] | 113.0 |
| C-H | CSc1[c]ccc(C(=O)NCC#N)c1 + [H] | 113.6 |

CSc1cccc(C(=O)NCC(=O)O)c1

| bond | radicals formed | enthalpy of homolysis (kcal/mol) |
| --- | --- | --- |
| C-S | [CH3] + O=C(O)CNC(=O)c1cccc([S])c1 | 68.2 |
| C-H | CSc1cccc(C(=O)N[CH]C(=O)O)c1 + [H] | 83.5 |
| C-C | [CH2]NC(=O)c1cccc(SC)c1 + O=[C]O | 86.0 |
| C-S | C[S] + O=C(O)CNC(=O)c1c[c]ccc1 | 87.0 |
| C-N | CSc1cccc(C([NH])=O)c1 + [CH2]C(=O)O | 90.9 |
| C-H | [CH2]Sc1cccc(C(=O)NCC(=O)O)c1 + [H] | 94.6 |
| C-N | CSc1cccc([C]=O)c1 + [NH]CC(=O)O | 97.0 |
| C-C | CSc1c[c]ccc1 + O=[C]NCC(=O)O | 102.5 |
| N-H | CSc1cccc(C(=O)[N]CC(=O)O)c1 + [H] | 108.8 |
| C-H | CSc1[c]c(C(=O)NCC(=O)O)ccc1 + [H] | 111.0 |
| C-O | CSc1cccc(C(=O)NC[C]=O)c1 + [OH] | 111.1 |
| C-H | CSc1cc[c]c(C(=O)NCC(=O)O)c1 + [H] | 111.9 |
| O-H | CSc1cccc(C(=O)NCC([O])=O)c1 + [H] | 112.3 |
| C-H | CSc1c[c]cc(C(=O)NCC(=O)O)c1 + [H] | 112.9 |
| C-H | CSc1[c]ccc(C(=O)NCC(=O)O)c1 + [H] | 113.5 |

CSc1cccc(C(=O)NCC(C)(C)C)c1

| bond | radicals formed | enthalpy of homolysis (kcal/mol) |
| --- | --- | --- |
| C-S | [CH3] + CC(C)(C)CNC(=O)c1cccc([S])c1 | 68.0 |
| C-C | [CH2]NC(=O)c1cccc(SC)c1 + C[C](C)C | 81.2 |
| C-S | C[S] + CC(C)(C)CNC(=O)c1c[c]ccc1 | 86.9 |
| C-C | CSc1cccc(C(=O)NC[C](C)C)c1 + [CH3] | 88.2 |
| C-H | [CH2]Sc1cccc(C(=O)NCC(C)(C)C)c1 + [H] | 94.6 |
| C-H | CSc1cccc(C(=O)N[CH]C(C)(C)C)c1 + [H] | 94.8 |
| C-N | CSc1cccc(C([NH])=O)c1 + [CH2]C(C)(C)C | 96.2 |
| C-N | CSc1cccc([C]=O)c1 + CC(C)(C)C[NH] | 96.6 |
| C-C | CSc1c[c]ccc1 + CC(C)(C)CN[C]=O | 101.4 |
| C-H | [CH2]C(C)(C)CNC(=O)c1cccc(SC)c1 + [H] | 102.0 |
| N-H | CSc1cccc(C(=O)[N]CC(C)(C)C)c1 + [H] | 105.7 |
| C-H | CSc1[c]c(C(=O)NCC(C)(C)C)ccc1 + [H] | 110.7 |
| C-H | CSc1cc[c]c(C(=O)NCC(C)(C)C)c1 + [H] | 111.3 |
| C-H | CSc1c[c]cc(C(=O)NCC(C)(C)C)c1 + [H] | 112.7 |
| C-H | CSc1[c]ccc(C(=O)NCC(C)(C)C)c1 + [H] | 113.5 |

CSc1cccc(C(=O)NCC(C)=O)c1

| bond | radicals formed | enthalpy of homolysis (kcal/mol) |
| --- | --- | --- |
| C-S | [CH3] + CC(=O)CNC(=O)c1cccc([S])c1 | 68.1 |
| C-C | [CH2]NC(=O)c1cccc(SC)c1 + C[C]=O | 78.3 |
| C-H | CSc1cccc(C(=O)N[CH]C(C)=O)c1 + [H] | 81.1 |
| C-S | C[S] + CC(=O)CNC(=O)c1c[c]ccc1 | 86.9 |
| C-C | CSc1cccc(C(=O)NC[C]=O)c1 + [CH3] | 87.8 |
| C-N | CSc1cccc(C([NH])=O)c1 + [CH2]C(C)=O | 90.5 |
| C-H | [CH2]Sc1cccc(C(=O)NCC(C)=O)c1 + [H] | 94.4 |
| C-H | [CH2]C(=O)CNC(=O)c1cccc(SC)c1 + [H] | 96.3 |
| C-N | CSc1cccc([C]=O)c1 + CC(=O)C[NH] | 97.8 |
| C-C | CSc1c[c]ccc1 + CC(=O)CN[C]=O | 102.4 |
| N-H | CSc1cccc(C(=O)[N]CC(C)=O)c1 + [H] | 108.3 |
| C-H | CSc1[c]c(C(=O)NCC(C)=O)ccc1 + [H] | 110.9 |
| C-H | CSc1cc[c]c(C(=O)NCC(C)=O)c1 + [H] | 111.9 |
| C-H | CSc1c[c]cc(C(=O)NCC(C)=O)c1 + [H] | 112.8 |
| C-H | CSc1[c]ccc(C(=O)NCC(C)=O)c1 + [H] | 113.5 |

CSc1cccc(C(=O)NCC(N)=O)c1

| bond | radicals formed | enthalpy of homolysis (kcal/mol) |
| --- | --- | --- |
| C-S | [CH3] + NC(=O)CNC(=O)c1cccc([S])c1 | 68.5 |
| C-C | [CH2]NC(=O)c1cccc(SC)c1 + N[C]=O | 82.0 |
| C-H | CSc1cccc(C(=O)N[CH]C(N)=O)c1 + [H] | 84.7 |
| C-S | C[S] + NC(=O)CNC(=O)c1c[c]ccc1 | 87.0 |
| C-N | CSc1cccc(C([NH])=O)c1 + [CH2]C(N)=O | 92.9 |
| C-H | [CH2]Sc1cccc(C(=O)NCC(N)=O)c1 + [H] | 94.5 |
| C-N | CSc1cccc([C]=O)c1 + [NH]CC(N)=O | 96.0 |
| C-N | CSc1cccc(C(=O)NC[C]=O)c1 + [NH2] | 101.9 |
| C-C | CSc1c[c]ccc1 + NC(=O)CN[C]=O | 102.7 |
| N-H | CSc1cccc(C(=O)[N]CC(N)=O)c1 + [H] | 107.1 |
| C-H | CSc1[c]c(C(=O)NCC(N)=O)ccc1 + [H] | 111.1 |
| C-H | CSc1cc[c]c(C(=O)NCC(N)=O)c1 + [H] | 111.6 |
| C-H | CSc1c[c]cc(C(=O)NCC(N)=O)c1 + [H] | 113.0 |
| C-H | CSc1[c]ccc(C(=O)NCC(N)=O)c1 + [H] | 113.6 |
| N-H | CSc1cccc(C(=O)NCC([NH])=O)c1 + [H] | 114.9 |

CSc1cccc(C(=O)NCC2CC2)c1

| bond | radicals formed | enthalpy of homolysis (kcal/mol) |
| --- | --- | --- |
| C-S | [CH3] + O=C(NCC1CC1)c1cccc([S])c1 | 67.8 |
| C-S | C[S] + O=C(NCC1CC1)c1c[c]ccc1 | 87.0 |
| C-H | CSc1cccc(C(=O)N[CH]C2CC2)c1 + [H] | 91.8 |
| C-C | [CH2]NC(=O)c1cccc(SC)c1 + [CH]1CC1 | 92.1 |
| C-N | CSc1cccc(C([NH])=O)c1 + [CH2]C1CC1 | 92.1 |
| C-H | [CH2]Sc1cccc(C(=O)NCC2CC2)c1 + [H] | 94.6 |
| C-N | CSc1cccc([C]=O)c1 + [NH]CC1CC1 | 96.4 |
| C-C | CSc1c[c]ccc1 + O=[C]NCC1CC1 | 101.2 |
| N-H | CSc1cccc(C(=O)[N]CC2CC2)c1 + [H] | 106.1 |
| C-H | CSc1cccc(C(=O)NC[C]2CC2)c1 + [H] | 106.6 |
| C-H | CSc1cccc(C(=O)NCC2[CH]C2)c1 + [H] | 108.6 |
| C-H | CSc1[c]c(C(=O)NCC2CC2)ccc1 + [H] | 111.0 |
| C-H | CSc1cc[c]c(C(=O)NCC2CC2)c1 + [H] | 111.3 |
| C-H | CSc1c[c]cc(C(=O)NCC2CC2)c1 + [H] | 112.6 |
| C-H | CSc1[c]ccc(C(=O)NCC2CC2)c1 + [H] | 113.4 |

CSc1cccc(C(=O)NCC=O)c1

| bond | radicals formed | enthalpy of homolysis (kcal/mol) |
| --- | --- | --- |
| C-S | [CH3] + O=CCNC(=O)c1cccc([S])c1 | 68.2 |
| C-C | [CH2]NC(=O)c1cccc(SC)c1 + [CH]=O | 77.5 |
| C-H | CSc1cccc(C(=O)N[CH]C=O)c1 + [H] | 79.6 |
| C-S | C[S] + O=CCNC(=O)c1c[c]ccc1 | 86.9 |
| C-N | CSc1cccc(C([NH])=O)c1 + [CH2]C=O | 88.5 |
| C-H | CSc1cccc(C(=O)NC[C]=O)c1 + [H] | 91.8 |
| C-H | [CH2]Sc1cccc(C(=O)NCC=O)c1 + [H] | 94.5 |
| C-N | CSc1cccc([C]=O)c1 + [NH]CC=O | 97.5 |
| C-C | CSc1c[c]ccc1 + O=[C]NCC=O | 102.5 |
| N-H | CSc1cccc(C(=O)[N]CC=O)c1 + [H] | 108.7 |
| C-H | CSc1[c]c(C(=O)NCC=O)ccc1 + [H] | 112.4 |
| C-H | CSc1c[c]cc(C(=O)NCC=O)c1 + [H] | 112.9 |
| C-H | CSc1[c]ccc(C(=O)NCC=O)c1 + [H] | 113.0 |
| C-H | CSc1cc[c]c(C(=O)NCC=O)c1 + [H] | 115.0 |